## Conformers (computed, gas phase, atoms numbered as in the SMILES, hydrogens last, ±0.4 kJ/mol)

### CC(=O)Oc1cccc(CCS)c1

conformer  shape                                                                                              ΔE (kJ/mol)
1          C1-C2-O4-C5 178°; C2-O4-C5-C6 115°; C8-C9-C10-C11 -85°; C9-C10-C11-S12 -69°; C10-C11-S12-H24 63°   0.0
2          C1-C2-O4-C5 178°; C2-O4-C5-C6 119°; C8-C9-C10-C11 75°; C9-C10-C11-S12 66°; C10-C11-S12-H24 -62°    3.6
3          C1-C2-O4-C5 -180°; C2-O4-C5-C6 -65°; C8-C9-C10-C11 -74°; C9-C10-C11-S12 -66°; C10-C11-S12-H24 61°  4.0
4          C1-C2-O4-C5 -179°; C2-O4-C5-C6 -119°; C8-C9-C10-C11 94°; C9-C10-C11-S12 178°; C10-C11-S12-H24 63°  5.4

### NCN(c1ccccc1)S(=O)(=O)[C@@H]1CCC[C@]2(Br)[C@@H](NO)CO[C@@H]12

conformer  shape                                                                                                                                                                                                                    ΔE (kJ/mol)
1          H25-N1-C2-N3 64°; N1-C2-N3-C4 113°; C2-N3-C4-C5 -122°; C2-N3-S10-O11 13°; N3-S10-C13-C14 -170°; S10 on C13 equatorial; Br18 on C17 axial; C19 on C17 equatorial; O23 on C24 equatorial                                   0.0
2          H25-N1-C2-N3 65°; N1-C2-N3-C4 -55°; C2-N3-C4-C5 -93°; C2-N3-S10-O11 141°; N3-S10-C13-C14 -167°; S10 on C13 equatorial; Br18 on C17 axial; C19 on C17 equatorial; O23 on C24 equatorial; hydrogen bond N1-H···O23 2.16 Å  7.3
3          H25-N1-C2-N3 63°; N1-C2-N3-C4 82°; C2-N3-C4-C5 70°; C2-N3-S10-O11 130°; N3-S10-C13-C14 73°; S10 on C13 equatorial; Br18 on C17 axial; C19 on C17 equatorial; O23 on C24 equatorial                                       11.6
4          H25-N1-C2-N3 60°; N1-C2-N3-C4 77°; C2-N3-C4-C5 65°; C2-N3-S10-O11 152°; N3-S10-C13-C14 -173°                                                                                                                             14.5
5          H25-N1-C2-N3 57°; N1-C2-N3-C4 101°; C2-N3-C4-C5 -56°; C2-N3-S10-O11 -2°; N3-S10-C13-C14 74°; S10 on C13 equatorial; Br18 on C17 axial; C19 on C17 equatorial; O23 on C24 equatorial; hydrogen bond N1-H···O23 2.15 Å     14.6

### CP(C)OCOc1nnno1

conformer  shape                                                                   ΔE (kJ/mol)
1          C1-P2-O4-C5 158°; P2-O4-C5-O6 75°; O4-C5-O6-C7 75°; C5-O6-C7-N8 10°     0.0
2          C1-P2-O4-C5 105°; P2-O4-C5-O6 -75°; O4-C5-O6-C7 -76°; C5-O6-C7-N8 -8°   0.0
3          C1-P2-O4-C5 154°; P2-O4-C5-O6 79°; O4-C5-O6-C7 179°; C5-O6-C7-N8 0°     2.1
4          C1-P2-O4-C5 102°; P2-O4-C5-O6 -74°; O4-C5-O6-C7 -67°; C5-O6-C7-N8 163°  6.4

### NC(=O)c1cccnc1C(N)=O

conformer  shape                                                                                                        ΔE (kJ/mol)
1          H13-N1-C2-O3 8°; N1-C2-C4-C5 -152°; N8-C9-C10-N11 -22°; C9-C10-N11-H18 12°; hydrogen bond N1-H···O12 1.73 Å  0.0
2          H13-N1-C2-O3 -6°; N1-C2-C4-C5 57°; N8-C9-C10-N11 125°; C9-C10-N11-H18 22°; hydrogen bond N11-H···O3 2.01 Å   32.9

### CC(=O)O[C@@H]1C[C@@H](Cl)C(=O)O1

conformer  shape                                 ΔE (kJ/mol)
1          C1-C2-O4-C5 -175°; C2-O4-C5-C6 -162°  0.0
2          C1-C2-O4-C5 -178°; C2-O4-C5-C6 -85°   2.0
3          C1-C2-O4-C5 177°; C2-O4-C5-C6 57°     2.5
4          C1-C2-O4-C5 -177°; C2-O4-C5-C6 -162°  3.5
5          C1-C2-O4-C5 -176°; C2-O4-C5-C6 -81°   7.2

### CC(=O)O[C@@H]1C[C@H](Cl)C(=O)O1

conformer  shape                                 ΔE (kJ/mol)
1          C1-C2-O4-C5 180°; C2-O4-C5-C6 -79°    0.0
2          C1-C2-O4-C5 -176°; C2-O4-C5-C6 -162°  3.3
3          C1-C2-O4-C5 -177°; C2-O4-C5-C6 -81°   6.6
4          C1-C2-O4-C5 176°; C2-O4-C5-C6 60°     10.7
5          C1-C2-O4-C5 2°; C2-O4-C5-C6 -172°     25.3